## Geometry and vibrations of COC(=O)[C@@]1(C)C[C@@H]([C@](S)(CNO)c2cccc(C=O)c2)CO1, C16H21NO5S (calculated, isolated molecules, Å, at the energy minimum)

44
C16H21NO5S
C -0.3805 0.8821 1.5575
C 1.7696 -0.3265 -0.7692
O 2.8047 -1.0593 -4.1342
C 1.4046 -2.3748 -2.0029
H -4.2809 0.2132 0.0713
H 0.0538 2.9564 0.9791
C -2.2698 0.9819 0.0256
H -2.5350 -0.8131 -3.5826
H -4.1195 1.7864 -0.7270
C -3.7720 1.1732 0.1030
C 2.6203 -0.4864 -3.0854
C 1.0967 -0.8316 0.3490
C 1.9180 -1.0823 -1.9277
S 0.6909 -1.0262 3.1035
C 2.1295 0.9259 1.8174
O 3.2193 2.4587 3.1597
H 2.1896 0.6696 -0.7659
H -0.4906 1.3247 2.5466
H 2.9778 0.5477 -2.9343
H 3.0353 0.3113 1.8633
H 1.7991 -1.7608 2.9375
O -2.5374 -0.8060 -1.5063
H 1.5401 -2.9432 -2.9124
C -1.8894 0.3548 -1.3206
C -2.2475 -1.4532 -2.7526
O -1.1173 0.8221 -2.1156
H -1.5345 -0.8877 0.8993
H 1.9432 1.1394 3.8094
C -1.6851 0.1499 1.1859
O -1.6603 2.2503 0.1422
H -1.1865 -1.6767 -2.8221
H 2.2360 1.6109 0.9777
H 0.0704 -2.5582 1.0982
H 0.2843 1.7722 -0.3315
H -2.8342 -2.3646 -2.7494
C 0.5840 -2.1282 0.2506
C 0.7351 -2.8908 -0.9065
H 0.3276 -3.8916 -0.9370
H 2.9398 3.3754 3.2013
C -0.3168 2.0329 0.5419
C 0.9065 0.0201 1.6035
N 1.9741 1.7560 3.0038
H -2.3840 0.1657 2.0204
H -4.0089 1.6806 1.0359

Harmonic vibrations (cm^-1): 18, 38, 47, 57, 67, 78, 95, 113, 129, 134, 147, 156, 178, 200, 207, 229, 238, 245, 253, 260, 284, 287, 292, 309, 320, 329, 342, 372, 376, 388, 432, 452, 462, 467, 550, 590, 634, 643, 668, 689, 708, 730, 779, 799, 824, 829, 832, 890, 897, 912, 925, 939, 950, 962, 964, 996, 1014, 1015, 1020, 1022, 1034, 1070, 1080, 1097, 1110, 1116, 1140, 1161, 1179, 1185, 1188, 1189, 1200, 1204, 1216, 1234, 1262, 1277, 1292, 1310, 1317, 1326, 1340, 1345, 1359, 1374, 1387, 1404, 1407, 1410, 1460, 1476, 1489, 1493, 1496, 1498, 1506, 1508, 1515, 1525, 1526, 1629, 1648, 1757, 1797, 2688, 2934, 3007, 3052, 3055, 3067, 3073, 3084, 3099, 3130, 3133, 3138, 3149, 3152, 3178, 3186, 3194, 3202, 3208, 3485, 3837
Zero-point energy: 935 kJ/mol
Entropy at 298.15 K (vibrations below 60 cm^-1 counted as 60): 669.8 J/(mol K)
Rotational constants (GHz): 0.279, 0.222, 0.166